**Conformers of c1ccc2c(c1)CCNCN2 (calculated, isolated molecules, atoms numbered as in the SMILES, hydrogens last, ±0.1 kcal/mol)**

| conformer | shape | energy above the lowest (kcal/mol) |
| --- | --- | --- |
| 1 | differs in other angles | 0.00 |
| 2 | differs in other angles | 2.92 |
| 3 | differs in other angles | 3.15 |
| 4 | differs in other angles | 5.21 |